# Computed electron affinities of radicals (isolated molecules, 298.15 K, machine-learned potential, ±2 kJ/mol)

| radical | anion | electron affinity (kJ/mol) |
| --- | --- | --- |
| C=CC1=CC2=C(CC2)[N]1 | C=Cc1cc2c([n-]1)CC2 | 193 |
| C=Cc1cc([S])cnn1 | C=Cc1cc([S-])cnn1 | 309 |